# Calculated enthalpies of isomers of C11H14N4OS (gas phase, 298.15 K, machine-learned potential, ±0.012 eV)

isomer,relative enthalpy (eV)
CN(C)[C@@H](c1cocn1)[C@@H]1Cc2nnsc2C1,0.000
CN(C)[C@@H](c1cocn1)[C@H]1Cc2nnsc2C1,0.009